Tautomeric equilibria (computed, gas phase, 298.15 K, machine-learned potential, ±0.3 kcal/mol)

| tautomer A | tautomer B | ΔH (A to B) (kcal/mol) | ΔG (A to B) (kcal/mol) |
| --- | --- | --- | --- |
| C1Nc2n[nH]nc21 | C1Nc2nn[nH]c21 | 4.8 | 4.9 |
| C1N=C2NNN=C12 | C1Nc2nn[nH]c21 | -16.5 | -16.4 |
| C1Nc2[nH]nnc21 | C1Nc2nn[nH]c21 | -0.7 | -0.7 |
| C=C(O)OC1CC(C#N)CO1 | CC(=O)OC1CC(C#N)CO1 | -25.0 | -25.0 |